# Electron affinities of radicals (computed, isolated molecules, 298.15 K, ±0.5 kcal/mol)

radical	anion	electron affinity (kcal/mol)
N#CCC1[C](O)C(=O)NC1=O	N#CCC1C(=O)NC(=O)[C-]1O	47.5
N#C[CH]C1C(=O)NC(=O)C1O	N#C[CH-]C1C(=O)NC(=O)C1O	49.6
N#C[CH]C1C(=O)NC(=O)C1S	N#C[CH-]C1C(=O)NC(=O)C1S	53.1
N#CCC1[C](S)C(=O)NC1=O	N#CCC1C(=O)NC(=O)[C-]1S	58.6
N#CC[C]1C(=O)NC(=O)C1O	N#CC[C-]1C(=O)NC(=O)C1O	66.6
N#CC[C]1C(=O)NC(=O)C1S	N#CC[C-]1C(=O)NC(=O)C1S	67.7
N#CCC1C(=O)NC(=O)C1[S]	N#CCC1C(=O)NC(=O)C1[S-]	75.6
N#CCC1C(=O)NC(=O)C1[O]	N#CCC1C(=O)NC(=O)C1[O-]	78.4